Computed reaction enthalpies from bond strengths (gas phase, 298.15 K, bond dissociation enthalpies in kcal/mol, machine-learned potential, ±0.6 kcal/mol):

C#Cc1ccc2nc(NC(C)=O)[nH]c2c1 + OO → C#Cc1ccc2nc(O)[nH]c2c1 + CC(=O)NO; broken C-N in C#Cc1ccc2nc(NC(C)=O)[nH]c2c1 121.7, O-O in OO 50.1; formed C-O in C#Cc1ccc2nc(O)[nH]c2c1 121.1, N-O in CC(=O)NO 70.3; ΔH 171.8 - 191.4 = -19.6 kcal/mol

C#Cc1ccc2nc([N+](=O)[O-])[nH]c2c1 + Cl → C#Cc1ccc2nc(Cl)[nH]c2c1 + O=[NH+][O-]; broken C-N in C#Cc1ccc2nc([N+](=O)[O-])[nH]c2c1 71.5, Cl-H in Cl 103.0; formed C-Cl in C#Cc1ccc2nc(Cl)[nH]c2c1 98.7, N-H in O=[NH+][O-] 70.4; ΔH 174.5 - 169.1 = 5.4 kcal/mol

C#Cc1ccc2nc[nH]c2c1 + BrBr → Br + C#Cc1ccc2nc(Br)[nH]c2c1; broken H-C in C#Cc1ccc2nc[nH]c2c1 115.9, Br-Br in BrBr 46.0; formed H-Br in Br 87.2, C-Br in C#Cc1ccc2nc(Br)[nH]c2c1 83.5; ΔH 161.9 - 170.7 = -8.8 kcal/mol